Conformers of CC(=O)Cc1ncccc1B(O)O, computed (isolated molecules, atoms numbered as in the SMILES, hydrogens last, machine-learned potential, ±0.1 kcal/mol):

conformer,shape,energy above the lowest (kcal/mol)
1,C1-C2-C4-C5 -91°; C2-C4-C5-N6 87°; C9-C10-B11-O12 30°; C10-B11-O12-H22 -176°; C10-B11-O13-H23 6°; hydrogen bond O13-H···O3 1.78 Å,0.00
2,C1-C2-C4-C5 -95°; C2-C4-C5-N6 85°; C9-C10-B11-O12 40°; C10-B11-O12-H22 7°; C10-B11-O13-H23 3°; hydrogen bond O13-H···O3 1.80 Å,3.36
3,C1-C2-C4-C5 -153°; C2-C4-C5-N6 117°; C9-C10-B11-O12 137°; C10-B11-O12-H22 180°; C10-B11-O13-H23 -14°,5.25